Bonds broken and formed (calculated, isolated molecules, 298.15 K, bond dissociation enthalpies in kcal/mol, machine-learned potential, ±0.5 kcal/mol)

CC(CCCN)C1CC1 + OO -> CC(CCO)C1CC1 + NCO
Broken: C-C in CC(CCCN)C1CC1 81.4, O-O in OO 50.1
Formed: C-O in CC(CCO)C1CC1 94.1, C-O in NCO 92.4
ΔH = 131.5 - 186.5 = -55.0 kcal/mol